Vibrations, computed (isolated molecules, harmonic)

FC(F)[C@H]1C[C@H]2SCS[C@H]2C1, C7H10F2S2:

Vibrational wavenumbers, cm⁻¹: 34, 67, 83, 110, 205, 266, 271, 321, 360, 411, 454, 492, 567, 592, 673, 705, 752, 766, 802, 856, 874, 913, 969, 989, 1006, 1044, 1087, 1102, 1114, 1124, 1168, 1171, 1200, 1222, 1239, 1255, 1285, 1297, 1320, 1329, 1346, 1364, 1396, 1445, 1475, 1496, 1504, 3059, 3065, 3072, 3075, 3077, 3087, 3095, 3114, 3132, 3138
Zero-point energy: 433.2 kJ/mol
Entropy at 298.15 K (vibrations below 60 cm^-1 counted as 60): 429.1 J/(mol K)
Rotational constants (GHz): 1.599, 0.526, 0.478

FC(F)[C@H]1CC[C@H](C(F)(F)F)[C@H]2C[C@H](OCc3ccc[nH]3)O[C@@H]2N1, C15H19F5N2O2:

Vibrational wavenumbers, cm⁻¹: 18, 31, 36, 53, 71, 75, 88, 108, 122, 157, 159, 167, 180, 236, 249, 269, 289, 297, 328, 339, 366, 367, 411, 432, 461, 496, 526, 540, 563, 574, 591, 605, 615, 636, 654, 686, 688, 706, 736, 743, 752, 779, 797, 816, 834, 870, 879, 900, 915, 931, 943, 967, 975, 985, 1007, 1016, 1030, 1044, 1049, 1076, 1100, 1105, 1111, 1119, 1130, 1141, 1145, 1159, 1167, 1184, 1199, 1217, 1230, 1239, 1252, 1274, 1283, 1288, 1316, 1318, 1329, 1332, 1349, 1358, 1361, 1378, 1380, 1385, 1393, 1403, 1414, 1417, 1419, 1437, 1449, 1453, 1478, 1492, 1495, 1498, 1503, 1510, 1527, 1614, 3010, 3020, 3045, 3053, 3060, 3064, 3064, 3074, 3104, 3104, 3108, 3118, 3140, 3159, 3242, 3251, 3268, 3576, 3595
Zero-point energy: 907.0 kJ/mol
Entropy at 298.15 K (vibrations below 60 cm^-1 counted as 60): 627.8 J/(mol K)
Rotational constants (GHz): 0.318, 0.188, 0.140

FC(F)[C@H]1CC[C@H](C(F)(F)F)[C@@H]2C[C@H](OCc3ccc[nH]3)O[C@H]2N1, C15H19F5N2O2:

Vibrational wavenumbers, cm⁻¹: 16, 20, 45, 55, 68, 75, 91, 120, 128, 142, 169, 178, 194, 225, 237, 267, 285, 306, 325, 326, 359, 381, 386, 426, 443, 488, 509, 524, 541, 574, 577, 601, 633, 650, 666, 692, 708, 726, 733, 749, 754, 799, 818, 820, 836, 863, 878, 899, 908, 928, 964, 977, 992, 997, 1007, 1028, 1048, 1051, 1063, 1066, 1097, 1106, 1113, 1126, 1134, 1141, 1154, 1168, 1174, 1185, 1201, 1222, 1224, 1248, 1266, 1275, 1281, 1298, 1311, 1328, 1330, 1336, 1343, 1363, 1367, 1370, 1378, 1388, 1392, 1403, 1411, 1413, 1415, 1424, 1448, 1453, 1473, 1492, 1494, 1500, 1507, 1508, 1522, 1612, 3024, 3032, 3033, 3041, 3044, 3051, 3061, 3064, 3097, 3102, 3102, 3114, 3115, 3160, 3242, 3252, 3269, 3514, 3623
Zero-point energy: 907.2 kJ/mol
Entropy at 298.15 K (vibrations below 60 cm^-1 counted as 60): 628.3 J/(mol K)
Rotational constants (GHz): 0.262, 0.194, 0.131

FC(F)[C@H]1CC[C@@](F)(Cc2nn[nH]n2)SSC1, C8H11F3N4S2:

Vibrational wavenumbers, cm⁻¹: 22, 38, 49, 65, 78, 110, 146, 179, 199, 220, 244, 266, 300, 323, 348, 366, 370, 416, 427, 465, 523, 545, 582, 601, 605, 620, 730, 740, 746, 817, 821, 827, 886, 924, 956, 1020, 1039, 1048, 1063, 1077, 1106, 1116, 1132, 1142, 1153, 1168, 1192, 1199, 1240, 1255, 1264, 1270, 1309, 1331, 1338, 1365, 1379, 1391, 1397, 1415, 1444, 1464, 1474, 1477, 1489, 1502, 1551, 3048, 3050, 3054, 3069, 3077, 3082, 3111, 3118, 3122, 3130, 3660
Zero-point energy: 543.6 kJ/mol
Entropy at 298.15 K (vibrations below 60 cm^-1 counted as 60): 537.2 J/(mol K)
Rotational constants (GHz): 0.518, 0.264, 0.222

FC(F)[C@H]1CC[C@H](OC(F)(F)F)S1, C6H7F5OS:

Vibrational wavenumbers, cm⁻¹: 30, 41, 60, 83, 132, 166, 184, 267, 329, 348, 399, 419, 447, 470, 546, 574, 595, 622, 647, 667, 762, 813, 869, 909, 916, 976, 996, 1037, 1074, 1097, 1128, 1145, 1178, 1185, 1215, 1231, 1266, 1298, 1308, 1322, 1350, 1371, 1380, 1400, 1438, 1488, 1501, 3062, 3075, 3094, 3108, 3123, 3124, 3132
Zero-point energy: 361.3 kJ/mol
Entropy at 298.15 K (vibrations below 60 cm^-1 counted as 60): 463.4 J/(mol K)
Rotational constants (GHz): 1.891, 0.315, 0.294

FC(F)[C@H]1CC[C@@H](OC(F)(F)F)S1, C6H7F5OS:

Vibrational wavenumbers, cm⁻¹: 29, 31, 62, 89, 152, 163, 191, 258, 320, 354, 372, 418, 446, 470, 532, 573, 582, 622, 649, 668, 761, 798, 873, 908, 933, 976, 1018, 1052, 1084, 1091, 1124, 1164, 1181, 1188, 1209, 1245, 1266, 1289, 1309, 1320, 1356, 1376, 1384, 1398, 1437, 1486, 1499, 3056, 3066, 3081, 3104, 3124, 3126, 3131
Zero-point energy: 361.2 kJ/mol
Entropy at 298.15 K (vibrations below 60 cm^-1 counted as 60): 462.6 J/(mol K)
Rotational constants (GHz): 1.495, 0.333, 0.323